## Torsional energies of COC[Si](C)(C)C, computed (isolated molecules, the rest relaxed at each angle, atoms numbered as in the SMILES, hydrogens last, ±0.004 eV)

| C1-O2-C3-Si4 angle (degrees) | energy (eV) |
| --- | --- |
| 0 | 0.279 |
| 30 | 0.205 |
| 60 | 0.125 |
| 90 | 0.110 |
| 120 | 0.108 |
| 150 | 0.048 |
| 180 | 0.000 |
| 210 | 0.048 |
| 240 | 0.108 |
| 270 | 0.110 |
| 300 | 0.125 |
| 330 | 0.205 |